# Isomers (computed, isolated molecules, 298.15 K, machine-learned potential, ±0.9 kJ/mol)

## C6H9NO

isomer,relative enthalpy (kJ/mol)
C=C/C=N/C(=O)CC,0
C=C/C=N\C(=O)CC,7

## C6H4F3N3O

isomer,relative enthalpy (kJ/mol)
O/N=C/c1nc(C(F)F)ncc1F,0
O/N=C\c1nc(C(F)F)ncc1F,4